## Bonds broken and formed (calculated, isolated molecules, 298.15 K, bond dissociation enthalpies in kJ/mol, ±2 kJ/mol)

NC1CCCCC1C=O + methane, C -> CC1CCCCC1C=O + ammonia, N: ΔH -15.2 kJ/mol
  broken: C-N in NC1CCCCC1C=O 368.3, C-H in methane, C 438.0
  formed: C-C in CC1CCCCC1C=O 372.9, N-H in ammonia, N 448.6

NCC1CCCCC1S + chloromethane, CCl -> ethylamine, CCN + SC1CCCCC1Cl: ΔH -13.3 kJ/mol
  broken: C-C in NCC1CCCCC1S 338.9, C-Cl in chloromethane, CCl 349.7
  formed: C-C in ethylamine, CCN 345.1, C-Cl in SC1CCCCC1Cl 356.8